Calculated effects of one substituent (isolated molecules, 298.15 K, from a machine-learned potential, ±2 kJ/mol)

Bond dissociation enthalpy

substituent,molecule,product,bond dissociation enthalpy (kJ/mol)
tert-butyl,C#CCN(C(=O)O)C(C)(C)C,C#CCN([C]=O)C(C)(C)C + [OH],441
dimethylamino,C#CCN(C(=O)O)N(C)C,C#CCN([C]=O)N(C)C + [OH],445
cyanomethyl,C#CCN(CC#N)C(=O)O,C#CCN([C]=O)CC#N + [OH],455
H,C#CCNC(=O)O,C#CCN[C]=O + [OH],456
carboxy,C#CCN(C(=O)O)C(=O)O,C#CCN([C]=O)C(=O)O + [OH],462

Deprotonation enthalpy

substituent,molecule,product,deprotonation enthalpy (kJ/mol)
hydroxymethyl,CC(C)c1cccc(NC(=O)CCO)c1,CC(C)c1cccc([N-]C(=O)CCO)c1,1426
amino,CC(C)c1cccc(NC(=O)CN)c1,CC(C)c1cccc([N-]C(=O)CN)c1,1453
ethyl,CCCC(=O)Nc1cccc(C(C)C)c1,CCCC(=O)[N-]c1cccc(C(C)C)c1,1454
aminomethyl,CC(C)c1cccc(NC(=O)CCN)c1,CC(C)c1cccc([N-]C(=O)CCN)c1,1455
dimethylamino,CC(C)c1cccc(NC(=O)CN(C)C)c1,CC(C)c1cccc([N-]C(=O)CN(C)C)c1,1466

Proton affinity

substituent,molecule,product,proton affinity (kJ/mol)
methylsulfonyl,CC(C)(C)c1ccnc(S(C)(=O)=O)n1,CC(C)(C)c1cc[nH+]c(S(C)(=O)=O)n1,905
mercapto,CC(C)(C)c1ccnc(S)n1,CC(C)(C)c1cc[nH+]c(S)n1,918
H,CC(C)(C)c1ccncn1,CC(C)(C)c1cc[nH+]cn1,922
methylthio,CSc1nccc(C(C)(C)C)n1,CSc1nc(C(C)(C)C)cc[nH+]1,938
carbamoyl,CC(C)(C)c1ccnc(C(N)=O)n1,CC(C)(C)c1cc[nH+]c(C(N)=O)n1,945